# Isomers of C6H12N2O2 (computed, isolated molecules, 298.15 K, ±0.009 eV)

isomer	enthalpy above the lowest of these (eV)
CC(=O)OC/N=C/CCN	0.000
CC(=O)OC/N=C\CCN	0.100